Tautomeric equilibria (computed, gas phase, 298.15 K, ±1.5 kJ/mol)

{"tautomer_a": "OC=CC(O)=NCBr", "tautomer_b": "O=CCC(=O)NCBr", "delta_h_a_to_b_kj_per_mol": -42.7, "delta_g_a_to_b_kj_per_mol": -48.7, "b_at_equilibrium": ">99"}
{"tautomer_a": "O=C(C=CO)NCBr", "tautomer_b": "O=CCC(=O)NCBr", "delta_h_a_to_b_kj_per_mol": 2.7, "delta_g_a_to_b_kj_per_mol": -2.1, "b_at_equilibrium": 70}
{"tautomer_a": "O=CC=C(O)NCBr", "tautomer_b": "O=CCC(=O)NCBr", "delta_h_a_to_b_kj_per_mol": -14.9, "delta_g_a_to_b_kj_per_mol": -20.3, "b_at_equilibrium": ">99"}
{"tautomer_a": "O=CCC(O)=NCBr", "tautomer_b": "O=CCC(=O)NCBr", "delta_h_a_to_b_kj_per_mol": -60.4, "delta_g_a_to_b_kj_per_mol": -62.1, "b_at_equilibrium": ">99"}
{"tautomer_a": "O=CCC(O)=NCCl", "tautomer_b": "O=CCC(=O)NCCl", "delta_h_a_to_b_kj_per_mol": -63.0, "delta_g_a_to_b_kj_per_mol": -64.0, "b_at_equilibrium": ">99"}
{"tautomer_a": "O=C(C=CO)NCCl", "tautomer_b": "O=CCC(=O)NCCl", "delta_h_a_to_b_kj_per_mol": 2.8, "delta_g_a_to_b_kj_per_mol": -1.8, "b_at_equilibrium": 68}
{"tautomer_a": "OC=CC(O)=NCCl", "tautomer_b": "O=CCC(=O)NCCl", "delta_h_a_to_b_kj_per_mol": -55.5, "delta_g_a_to_b_kj_per_mol": -59.3, "b_at_equilibrium": ">99"}
{"tautomer_a": "O=CC=C(O)NCCl", "tautomer_b": "O=CCC(=O)NCCl", "delta_h_a_to_b_kj_per_mol": -15.0, "delta_g_a_to_b_kj_per_mol": -20.3, "b_at_equilibrium": ">99"}
{"tautomer_a": "OC=CC(O)=NCF", "tautomer_b": "O=CCC(=O)NCF", "delta_h_a_to_b_kj_per_mol": -46.2, "delta_g_a_to_b_kj_per_mol": -51.4, "b_at_equilibrium": ">99"}
{"tautomer_a": "O=C(C=CO)NCF", "tautomer_b": "O=CCC(=O)NCF", "delta_h_a_to_b_kj_per_mol": 5.1, "delta_g_a_to_b_kj_per_mol": 0.7, "b_at_equilibrium": 43}
{"tautomer_a": "O=CC=C(O)NCF", "tautomer_b": "O=CCC(=O)NCF", "delta_h_a_to_b_kj_per_mol": -13.6, "delta_g_a_to_b_kj_per_mol": -18.8, "b_at_equilibrium": ">99"}
{"tautomer_a": "O=CCC(O)=NCF", "tautomer_b": "O=CCC(=O)NCF", "delta_h_a_to_b_kj_per_mol": -58.7, "delta_g_a_to_b_kj_per_mol": -58.0, "b_at_equilibrium": ">99"}
{"tautomer_a": "O=C(C=CO)NCO", "tautomer_b": "O=CCC(=O)NCO", "delta_h_a_to_b_kj_per_mol": 10.3, "delta_g_a_to_b_kj_per_mol": 6.4, "b_at_equilibrium": 7}
{"tautomer_a": "O=CC=C(O)NCO", "tautomer_b": "O=CCC(=O)NCO", "delta_h_a_to_b_kj_per_mol": -14.5, "delta_g_a_to_b_kj_per_mol": -18.5, "b_at_equilibrium": ">99"}
{"tautomer_a": "O=CCC(O)=NCO", "tautomer_b": "O=CCC(=O)NCO", "delta_h_a_to_b_kj_per_mol": -62.2, "delta_g_a_to_b_kj_per_mol": -62.6, "b_at_equilibrium": ">99"}
{"tautomer_a": "OC=CC(O)=NCO", "tautomer_b": "O=CCC(=O)NCO", "delta_h_a_to_b_kj_per_mol": -45.3, "delta_g_a_to_b_kj_per_mol": -51.0, "b_at_equilibrium": ">99"}